One bond to hydrogen stretched or pressed: calculated positions (bohr) and forces (hartree/bohr, ±0.00018); atoms in the order of the SMILES, hydrogens last

| molecule | bond | relaxed length (bohr) | length (bohr) | force on H, away from its neighbour (hartree/bohr) | energy above the relaxed shape (hartree) |
| --- | --- | --- | --- | --- | --- |
| FC(F)(F)[C@H]1O[C@@H]1S | S8–H11 | 2.528 | 2.226 | 0.1268 | 0.0166 |

FC(F)(F)[C@H]1O[C@@H]1S:

{"atoms": ["F", "C", "F", "F", "C", "O", "C", "S", "H", "H", "H"],
 "positions": [[-0.572, -1.862, 4.572], [-0.801, -2.024, 2.069], [-3.094, -2.955, 1.567], [0.908, -3.671, 1.244], [-0.517, 0.531, 0.86], [1.971, 1.501, 0.769], [0.785, 0.804, -1.555], [-0.245, 3.228, -3.626], [-1.985, 1.857, 1.392], [1.597, -0.852, -2.433], [1.689, 3.416, -4.711]],
 "forces": [[0.0, 0.0001, 0.0001], [-0.0001, 0.0, 0.0004], [-0.0002, -0.0001, -0.0002], [0.0003, -0.0001, -0.0001], [0.0003, -0.0001, -0.0004], [0.0001, -0.0001, 0.0], [-0.0008, 0.0, 0.0005], [-0.1096, -0.0108, 0.0619], [-0.0001, 0.0001, 0.0], [0.0001, 0.0002, -0.0001], [0.11, 0.0108, -0.0622]]}